Calculated electron affinities of radicals (isolated molecules, 298.15 K, ±2 kJ/mol)

radical: anion | electron affinity (kJ/mol)
[CH2]C(=O)OC1CCC(C2CC2)CC1S: [CH2-]C(=O)OC1CCC(C2CC2)CC1S | 198
CS(=O)(=O)[C]1CCCCC1S: CS(=O)(=O)[C-]1CCCCC1S | 200
CC(=O)OC1CCC(C2CC2)CC1[S]: CC(=O)OC1CCC(C2CC2)CC1[S-] | 226
[CH2]S(=O)(=O)C1CCCCC1S: [CH2-]S(=O)(=O)C1CCCCC1S | 238
CS(=O)(=O)C1CCCCC1[S]: CS(=O)(=O)C1CCCCC1[S-] | 265
[O]B(O)C1CCC2CCC21: [O-]B(O)C1CCC2CCC21 | 296